Enthalpies of isomers of C11H13N3O, calculated (gas phase, 298.15 K, ±1 kJ/mol)

isomer                                     enthalpy above the lowest of these (kJ/mol)
c1cncc(/N=N/[C@@H]2CO[C@H]3C[C@@H]3C2)c1   137.3
c1cncc(/N=N/[C@@H]2CO[C@@H]3C[C@@H]3C2)c1  0.0